Calculated positions (Å) and forces (meV/Å, ±9), one bond to hydrogen stretched or pressed. Atoms in the order of the SMILES, hydrogens last

molecule	bond	relaxed length (Å)	length (Å)	force on H, away from its neighbour (meV/Å)	energy above the relaxed shape (meV)
C=CCC(=O)O/N=C\c1ccco1	C12–H22	1.075	0.945	6925	392
CC[C@@H](Cl)CC[S@](C)=O	C8–H22	1.088	1.002	3762	151
C=CO[C@@H](/C=C/C(N)=O)Oc1ccccc1	C13–H26	1.081	1.405	-4771	1046
FCSSCc1ccc(F)cc1	C2–H13	1.086	1.194	-2646	158
CC[C@@H](c1ccccc1)c1ccc(C)cc1	C8–H26	1.080	1.405	-4745	1038
CS(=O)(=O)c1cccc(C(F)(F)F)c1	C1–H16	1.086	1.195	-2720	164

**C=CCC(=O)O/N=C\c1ccco1**

atom	x (Å)	y (Å)	z (Å)	Fx (meV/Å)	Fy (meV/Å)	Fz (meV/Å)
C1	-2.699	-0.365	-3.937	30	28	0
C2	-1.648	0.285	-3.442	-31	-21	13
C3	-1.412	0.467	-1.976	-15	-6	-8
C4	-0.042	-0.018	-1.581	-12	9	24
O5	0.784	-0.460	-2.324	25	-10	-25
O6	0.301	0.052	-0.252	-12	0	13
N7	-0.695	0.617	0.567	-1	3	8
C8	-0.307	0.613	1.791	7	-14	-36
C9	0.922	0.121	2.355	0	8	67
C10	2.053	-0.492	1.891	-6	4	-36
C11	2.879	-0.717	3.027	-25	13	-33
C12	2.199	-0.227	4.095	-1358	-361	-6595
O13	1.008	0.286	3.714	-17	-17	-149
H14	-2.843	-0.465	-5.002	-5	-2	6
H15	-3.438	-0.815	-3.288	-6	-2	1
H16	-0.912	0.713	-4.109	8	4	-14
H17	-2.160	-0.059	-1.383	3	6	0
H18	-1.489	1.516	-1.683	5	-3	-5
H19	-1.024	1.041	2.479	1	3	5
H20	2.254	-0.743	0.867	-1	0	1
H21	3.850	-1.180	3.048	-19	10	-5
H22	2.393	-0.179	5.019	1429	349	6767

**CC[C@@H](Cl)CC[S@](C)=O**

atom	x (Å)	y (Å)	z (Å)	Fx (meV/Å)	Fy (meV/Å)	Fz (meV/Å)
C1	-1.357	0.830	-3.368	-13	25	-13
C2	-0.856	1.254	-1.997	16	12	11
C3	-0.264	0.121	-1.180	21	11	11
Cl4	1.192	-0.541	-2.019	-2	5	-4
C5	0.118	0.559	0.221	5	-25	-12
C6	0.659	-0.570	1.080	22	0	8
S7	0.872	0.019	2.771	-47	-4	35
C8	1.352	-1.564	3.465	-3093	1022	1457
O9	-0.487	0.321	3.285	-15	25	-10
H10	-1.814	1.671	-3.886	5	-9	9
H11	-0.542	0.455	-3.983	9	-7	-6
H12	-2.106	0.043	-3.282	-10	-11	3
H13	-1.682	1.664	-1.411	-5	2	-4
H14	-0.107	2.043	-2.089	-9	-8	-2
H15	-0.960	-0.717	-1.137	-7	-8	1
H16	0.850	1.367	0.157	-3	3	-2
H17	-0.779	0.961	0.699	-8	7	2
H18	1.627	-0.923	0.723	-2	1	-1
H19	-0.042	-1.407	1.123	-11	0	4
H20	1.475	-1.417	4.534	-57	25	28
H21	0.559	-2.285	3.276	-45	40	31
H22	2.217	-1.860	3.056	3246	-1107	-1546

**C=CO[C@@H](/C=C/C(N)=O)Oc1ccccc1**

atom	x (Å)	y (Å)	z (Å)	Fx (meV/Å)	Fy (meV/Å)	Fz (meV/Å)
C1	1.856	-1.919	-2.614	-21	34	4
C2	1.420	-0.993	-1.768	4	-8	-10
O3	1.508	-1.176	-0.413	-5	-5	-1
C4	1.000	-0.117	0.370	14	7	30
C5	1.747	1.156	0.116	10	-10	-12
C6	1.182	2.343	-0.083	0	26	1
C7	2.041	3.540	-0.316	-60	-3	-3
N8	1.350	4.694	-0.516	-28	-11	4
O9	3.255	3.494	-0.332	63	-5	3
O10	-0.362	0.107	0.142	-37	-6	3
C11	-1.254	-0.813	0.642	-6	-76	29
C12	-2.590	-0.418	0.615	-314	198	-47
C13	-3.569	-1.269	1.100	-3897	1166	-73
C14	-3.225	-2.517	1.616	-378	51	24
C15	-1.892	-2.902	1.631	41	110	-55
C16	-0.895	-2.060	1.139	9	-7	0
H17	2.289	-2.843	-2.264	14	-22	16
H18	1.772	-1.744	-3.673	1	-1	-13
H19	0.972	-0.062	-2.088	3	-3	-2
H20	1.158	-0.449	1.399	-1	3	-16
H21	2.827	1.078	0.106	-7	-2	5
H22	0.105	2.453	-0.080	-3	-3	-2
H23	0.350	4.725	-0.484	17	1	-2
H24	1.868	5.538	-0.671	4	9	1
H25	-2.837	0.556	0.215	19	-19	8
H26	-4.914	-0.862	1.073	4566	-1380	91
H27	-3.988	-3.179	1.995	1	-21	9
H28	-1.615	-3.872	2.017	-16	-14	8
H29	0.130	-2.392	1.118	8	-4	2

**FCSSCc1ccc(F)cc1**

atom	x (Å)	y (Å)	z (Å)	Fx (meV/Å)	Fy (meV/Å)	Fz (meV/Å)
F1	-0.270	-3.227	-0.750	87	-1	-102
C2	0.272	-2.959	-1.996	2161	-1097	-75
S3	0.471	-1.203	-2.274	60	-57	31
S4	2.128	-0.790	-1.174	-22	18	-12
C5	1.464	-0.614	0.524	29	2	27
C6	0.411	0.438	0.656	-15	-14	0
C7	-0.933	0.078	0.727	10	-23	-12
C8	-1.927	1.046	0.831	6	-4	0
C9	-1.550	2.374	0.859	-1	24	2
F10	-2.500	3.318	0.963	-10	-4	-3
C11	-0.225	2.770	0.788	11	-19	-3
C12	0.752	1.790	0.684	11	21	4
H13	1.331	-3.507	-2.063	-2357	1195	143
H14	-0.419	-3.327	-2.754	62	-53	7
H15	1.098	-1.586	0.846	-1	-1	-1
H16	2.353	-0.366	1.106	-15	-2	-10
H17	-1.205	-0.969	0.696	0	14	2
H18	-2.972	0.782	0.886	-13	2	3
H19	0.023	3.821	0.816	-4	3	1
H20	1.792	2.081	0.620	0	-4	-5

**CC[C@@H](c1ccccc1)c1ccc(C)cc1**

atom	x (Å)	y (Å)	z (Å)	Fx (meV/Å)	Fy (meV/Å)	Fz (meV/Å)
C1	1.122	-0.446	3.065	4	-7	-9
C2	-0.083	-0.889	2.246	-26	-19	0
C3	0.248	-1.031	0.757	48	-13	-4
C4	-0.848	-1.693	-0.054	-118	-31	-13
C5	-2.180	-1.726	0.354	-23	6	30
C6	-3.157	-2.311	-0.449	123	24	4
C7	-2.815	-2.876	-1.670	-24	-169	-322
C8	-1.487	-2.854	-2.086	1044	-1643	-3554
C9	-0.518	-2.267	-1.285	214	-103	-292
C10	0.620	0.307	0.150	-46	25	-19
C11	1.935	0.602	-0.194	49	-11	-1
C12	2.276	1.842	-0.730	-33	20	-1
C13	1.310	2.822	-0.937	32	-18	-3
C14	1.664	4.149	-1.548	15	11	16
C15	-0.009	2.526	-0.588	-24	-25	12
C16	-0.350	1.290	-0.057	20	9	0
H17	0.870	-0.372	4.122	-7	0	1
H18	1.485	0.526	2.734	1	4	0
H19	1.940	-1.160	2.964	-3	7	4
H20	-0.452	-1.848	2.618	9	8	-5
H21	-0.892	-0.166	2.372	1	2	1
H22	1.132	-1.672	0.681	-6	2	3
H23	-2.468	-1.298	1.304	11	-2	-10
H24	-4.186	-2.324	-0.115	4	-13	-21
H25	-3.574	-3.330	-2.292	0	7	20
H26	-1.123	-3.424	-3.318	-1234	1922	4159
H27	0.513	-2.243	-1.617	-20	6	18
H28	2.706	-0.144	-0.039	-15	10	0
H29	3.307	2.047	-0.987	9	-3	-3
H30	1.423	4.164	-2.611	1	0	-6
H31	2.728	4.358	-1.444	-15	-7	-3
H32	1.110	4.958	-1.074	2	2	-1
H33	-0.778	3.272	-0.740	0	1	-1
H34	-1.384	1.081	0.189	4	1	-2

**CS(=O)(=O)c1cccc(C(F)(F)F)c1**

atom	x (Å)	y (Å)	z (Å)	Fx (meV/Å)	Fy (meV/Å)	Fz (meV/Å)
C1	2.213	1.520	1.569	-2098	1166	597
S2	1.907	-0.213	1.423	-120	7	54
O3	1.287	-0.651	2.638	25	-12	-16
O4	3.105	-0.831	0.941	14	32	3
C5	0.697	-0.308	0.137	20	-11	-29
C6	1.114	-0.443	-1.184	2	-4	0
C7	0.159	-0.518	-2.190	0	7	22
C8	-1.193	-0.457	-1.874	-30	-8	6
C9	-1.592	-0.326	-0.547	30	6	-9
C10	-3.052	-0.310	-0.198	-12	-12	-19
F11	-3.800	0.135	-1.212	5	4	1
F12	-3.496	-1.535	0.108	0	2	7
F13	-3.298	0.471	0.857	-2	-2	8
C14	-0.649	-0.256	0.472	-15	8	-14
H15	2.607	1.894	0.627	-80	35	19
H16	1.198	2.074	1.870	2309	-1262	-687
H17	2.953	1.624	2.359	-55	42	44
H18	2.170	-0.507	-1.405	-8	-3	5
H19	0.466	-0.628	-3.219	5	-1	-16
H20	-1.939	-0.513	-2.654	13	8	12
H21	-0.946	-0.175	1.507	-5	-1	12